**Reaction enthalpies from bond strengths, computed (isolated molecules, 298.15 K, bond dissociation enthalpies in kcal/mol, ±0.5 kcal/mol)**

CC(=O)OC(C)Cl + ClCl → Cl + CC(Cl)OC(=O)CCl
Broken: H-C in CC(=O)OC(C)Cl 98.5, Cl-Cl in ClCl 57.8
Formed: H-Cl in Cl 103.0, C-Cl in CC(Cl)OC(=O)CCl 75.8
ΔH = 156.3 - 178.8 = -22.5 kcal/mol